Isomers (calculated, isolated molecules, 298.15 K, from a machine-learned potential, ±1.3 kJ/mol)

**C17H27N5O**

isomer: enthalpy above the lowest of these (kJ/mol)
NC(=O)[C@H]1CC[C@H](CCC[C@@H]2CCCc3cnnnc3C2)CN1: 0.0
NC(=O)[C@H]1CC[C@H](CCC[C@H]2CCCc3cnnnc3C2)CN1: 15.2
NC(=O)[C@H]1CC[C@@H](CCC[C@H]2CCCc3cnnnc3C2)CN1: 22.1

**C11H11N9O2**

CNc1ccnc(/N=N/c2nnnc(C(C)=O)c2C(N)=O)n1: 0.0
CNc1ccnc(/N=N\c2nnnc(C(C)=O)c2C(N)=O)n1: 5.7

**C9H17F2NO2**

C[C@H]1C[C@@H](C(F)F)[C@H](CO)[C@@H](NO)C1: 0.0
C[C@H]1C[C@@H](NO)[C@H](CO)[C@H](C(F)F)C1: 3.4
C[C@H]1C[C@H](NO)[C@@H](CO)[C@@H](C(F)F)C1: 7.4
C[C@H]1C[C@@H](C(F)F)[C@@H](CO)[C@@H](NO)C1: 10.1